Interaction energies of CC[C@@H](O)C#N and C1CCOC1 (tetrahydrofuran), C···O, calculated (isolated molecules, molecules kept rigid in the shapes that they have in contact, zero with the same shapes far apart, ±0.004 eV)

{"distance_angstrom": 2.67, "energy_ev": -0.176}
{"distance_angstrom": 2.87, "energy_ev": -0.264}
{"distance_angstrom": 3.07, "energy_ev": -0.284}
{"distance_angstrom": 3.27, "energy_ev": -0.271}
{"distance_angstrom": 3.47, "energy_ev": -0.244}
{"distance_angstrom": 3.77, "energy_ev": -0.198}
{"distance_angstrom": 4.07, "energy_ev": -0.155}
{"distance_angstrom": 4.57, "energy_ev": -0.102}
{"distance_angstrom": 5.07, "energy_ev": -0.068}
{"distance_angstrom": 6.07, "energy_ev": -0.033}
{"distance_angstrom": 7.07, "energy_ev": -0.018}
{"distance_angstrom": 9.07, "energy_ev": -0.007}